Calculated enthalpies of isomers (gas phase, 298.15 K)

C9H17ClN4O (±0.011 eV)

{"isomer": "C=C[C@@]1(N)NC[C@@]2(Cl)OCC[C@@H]2[C@H]1NN", "delta_h_relative_to_the_lowest_isomer_listed_ev": 0.057}
{"isomer": "C=C[C@@]1(N)NC[C@]2(Cl)OCC[C@@H]2[C@@H]1NN", "delta_h_relative_to_the_lowest_isomer_listed_ev": 0.007}
{"isomer": "C=C[C@@]1(N)NC[C@@]2(Cl)OCC[C@H]2[C@H]1NN", "delta_h_relative_to_the_lowest_isomer_listed_ev": 0.000}
{"isomer": "C=C[C@@]1(N)NC[C@@]2(Cl)OCC[C@@H]2[C@@H]1NN", "delta_h_relative_to_the_lowest_isomer_listed_ev": 0.056}

C16H16O (±0.012 eV)

{"isomer": "OC/C=C\\c1cccc(Cc2ccccc2)c1", "delta_h_relative_to_the_lowest_isomer_listed_ev": 0.075}
{"isomer": "OC/C=C/c1cccc(Cc2ccccc2)c1", "delta_h_relative_to_the_lowest_isomer_listed_ev": 0.000}

C5H9NO2S (±0.018 eV)

{"isomer": "CC(=O)NCSC(C)=O", "delta_h_relative_to_the_lowest_isomer_listed_ev": 0.000}
{"isomer": "CC(=O)CC(=O)SCN", "delta_h_relative_to_the_lowest_isomer_listed_ev": 0.668}

C11H15N (±0.01 eV)

{"isomer": "CC(C)(C)/C=C/C=C\\C=C\\C#N", "delta_h_relative_to_the_lowest_isomer_listed_ev": 0.081}
{"isomer": "CC(C)(C)/C=C/C=C/C=C\\C#N", "delta_h_relative_to_the_lowest_isomer_listed_ev": 0.000}
{"isomer": "CC(C)(C)/C=C/C=C/C=C/C#N", "delta_h_relative_to_the_lowest_isomer_listed_ev": 0.016}
{"isomer": "CC(C)(C)/C=C/C=C\\C=C/C#N", "delta_h_relative_to_the_lowest_isomer_listed_ev": 0.076}

C8H16OS (±0.009 eV)

{"isomer": "CCO[C@@H](C)[C@@H]1CCSC1", "delta_h_relative_to_the_lowest_isomer_listed_ev": 0.005}
{"isomer": "CCO[C@@H](C)[C@H]1CCSC1", "delta_h_relative_to_the_lowest_isomer_listed_ev": 0.000}

C7H11NO5S (±0.01 eV)

{"isomer": "CS(=O)(=O)[C@@H]1C[C@H]([N+](=O)[O-])CCC1=O", "delta_h_relative_to_the_lowest_isomer_listed_ev": 0.122}
{"isomer": "CS(=O)(=O)[C@@H]1C[C@@H]([N+](=O)[O-])CCC1=O", "delta_h_relative_to_the_lowest_isomer_listed_ev": 0.000}

C9H14F3NO2 (±0.011 eV)

{"isomer": "FC(F)(F)O[C@@H]1CN[C@@H]2CCOC[C@@H]2C1", "delta_h_relative_to_the_lowest_isomer_listed_ev": 0.311}
{"isomer": "FC(F)(F)O[C@@H]1CN[C@@H]2CCOC[C@H]2C1", "delta_h_relative_to_the_lowest_isomer_listed_ev": 0.000}
{"isomer": "FC(F)(F)O[C@@H]1CN[C@H]2CCOC[C@H]2C1", "delta_h_relative_to_the_lowest_isomer_listed_ev": 0.118}
{"isomer": "FC(F)(F)O[C@@H]1CN[C@H]2CCOC[C@@H]2C1", "delta_h_relative_to_the_lowest_isomer_listed_ev": 0.018}

C7H12OS (±0.008 eV)

{"isomer": "CC(=O)[C@@H]1CC[C@H](S)C1", "delta_h_relative_to_the_lowest_isomer_listed_ev": 0.002}
{"isomer": "CC(=O)[C@@H]1CC[C@@H](S)C1", "delta_h_relative_to_the_lowest_isomer_listed_ev": 0.000}